# Enthalpies of homolysis of NC(=O)C1CC(Cl)OC1=O, computed (gas phase, 298.15 K, ±0.5 kcal/mol)

bond,radicals formed,enthalpy of homolysis (kcal/mol)
N-H,[NH]C(=O)C1CC(Cl)OC1=O + [H],115.3
C-N,[NH2] + O=[C]C1CC(Cl)OC1=O,104.8
C-H,NC(=O)C1[CH]C(Cl)OC1=O + [H],100.2
C-H,NC(=O)C1C[C](Cl)OC1=O + [H],98.4
C-H,NC(=O)[C]1CC(Cl)OC1=O + [H],90.7
C-C,N[C]=O + O=C1[CH]CC(Cl)O1,84.2
C-Cl,NC(=O)C1C[CH]OC1=O + [Cl],83.4